Calculated proton affinities (isolated molecules, 298.15 K, machine-learned potential, ±2 kJ/mol)

C#Cc1nc2ccc(N(C)C)cc2[nH]1:

ion formed: atom | proton affinity (kJ/mol)
C#Cc1[nH]c2cc(N(C)C)ccc2[nH+]1: N | 985
C#Cc1nc2ccc([NH+](C)C)cc2[nH]1: N | 948

S=C(CS)OCCl:

SCC(=[SH+])OCCl: S | 820
S=C(C[SH2+])OCCl: S | 783
S=C(CS)[OH+]CCl: O | 740

C=CC(NC=CCN)P(C)C:

C=CC(NC=CCN)[PH+](C)C: P | 975
C=CC([NH2+]C=CCN)P(C)C: N | 974
C=CC(NC=CC[NH3+])P(C)C: N | 972